## Calculated bond lengths and angles (isolated molecules, atoms numbered as in the SMILES, hydrogens last)

### C=C[C@@H]1CCC(=O)[C@@H](C(F)(F)F)C1

{"bond": "C1=C2", "length_angstrom": 1.332}
{"bond": "C2-C3", "length_angstrom": 1.498}
{"bond": "C3-C4", "length_angstrom": 1.530}
{"bond": "C4-C5", "length_angstrom": 1.531}
{"bond": "C5-C6", "length_angstrom": 1.506}
{"bond": "C6=O7", "length_angstrom": 1.209}
{"bond": "C6-C8", "length_angstrom": 1.530}
{"bond": "C8-C9", "length_angstrom": 1.514}
{"bond": "C9-F10", "length_angstrom": 1.335}
{"bond": "C9-F11", "length_angstrom": 1.338}
{"bond": "C9-F12", "length_angstrom": 1.343}
{"bond": "C8-C13", "length_angstrom": 1.536}
{"bond": "C13-C3", "length_angstrom": 1.533}

{"angle": "C1-C2-C3", "value_degrees": 124.5}
{"angle": "C2-C3-C4", "value_degrees": 110.8}
{"angle": "C2-C3-C13", "value_degrees": 109.8}
{"angle": "C4-C3-C13", "value_degrees": 109.9}
{"angle": "C3-C4-C5", "value_degrees": 111.8}
{"angle": "C4-C5-C6", "value_degrees": 110.7}
{"angle": "C5-C6-O7", "value_degrees": 123.2}
{"angle": "C5-C6-C8", "value_degrees": 116.3}
{"angle": "O7-C6-C8", "value_degrees": 120.4}
{"angle": "C6-C8-C9", "value_degrees": 111.4}
{"angle": "C6-C8-C13", "value_degrees": 111.3}
{"angle": "C9-C8-C13", "value_degrees": 112.7}
{"angle": "C8-C9-F10", "value_degrees": 111.2}
{"angle": "C8-C9-F11", "value_degrees": 111.0}

### C=C[C@@H]1CCC(=O)[C@H](C(F)(F)F)C1

{"bond": "C1=C2", "length_angstrom": 1.332}
{"bond": "C2-C3", "length_angstrom": 1.497}
{"bond": "C3-C4", "length_angstrom": 1.530}
{"bond": "C4-C5", "length_angstrom": 1.531}
{"bond": "C5-C6", "length_angstrom": 1.509}
{"bond": "C6=O7", "length_angstrom": 1.207}
{"bond": "C6-C8", "length_angstrom": 1.525}
{"bond": "C8-C9", "length_angstrom": 1.512}
{"bond": "C9-F10", "length_angstrom": 1.333}
{"bond": "C9-F11", "length_angstrom": 1.345}
{"bond": "C9-F12", "length_angstrom": 1.332}
{"bond": "C8-C13", "length_angstrom": 1.535}
{"bond": "C13-C3", "length_angstrom": 1.530}

{"angle": "C1-C2-C3", "value_degrees": 124.5}
{"angle": "C2-C3-C4", "value_degrees": 110.9}
{"angle": "C2-C3-C13", "value_degrees": 110.5}
{"angle": "C4-C3-C13", "value_degrees": 110.1}
{"angle": "C3-C4-C5", "value_degrees": 111.6}
{"angle": "C4-C5-C6", "value_degrees": 110.4}
{"angle": "C5-C6-O7", "value_degrees": 123.3}
{"angle": "C5-C6-C8", "value_degrees": 113.4}
{"angle": "O7-C6-C8", "value_degrees": 123.3}
{"angle": "C6-C8-C9", "value_degrees": 113.0}
{"angle": "C6-C8-C13", "value_degrees": 109.7}
{"angle": "C9-C8-C13", "value_degrees": 111.7}
{"angle": "C8-C9-F10", "value_degrees": 112.5}
{"angle": "C8-C9-F11", "value_degrees": 110.0}